# Calculated conformers (gas phase, atoms numbered as in the SMILES, hydrogens last, machine-learned potential, ±0.4 kJ/mol)

## CP(C)c1cc(S(C)(=O)=O)no1

| conformer | shape | relative energy (kJ/mol) |
| --- | --- | --- |
| 1 | C1-P2-C4-C5 131°; C5-C6-S7-C8 -179° | 0.00 |
| 2 | C1-P2-C4-C5 16°; C5-C6-S7-C8 -180° | 1.08 |
| 3 | C1-P2-C4-C5 -12°; C5-C6-S7-C8 -160° | 1.23 |
| 4 | C1-P2-C4-C5 50°; C5-C6-S7-C8 -180° | 7.00 |

## CP(C)c1cc(S)no1

| conformer | shape | relative energy (kJ/mol) |
| --- | --- | --- |
| 1 | C1-P2-C4-C5 -129°; C5-C6-S7-H17 180° | 0.00 |
| 2 | C1-P2-C4-C5 -129°; C5-C6-S7-H17 -2° | 4.76 |
| 3 | C1-P2-C4-C5 50°; C5-C6-S7-H17 -180° | 8.81 |

## CP(C)c1ccon1

| conformer | shape | relative energy (kJ/mol) |
| --- | --- | --- |
| 1 | C1-P2-C4-C5 -129° | 0.00 |
| 2 | C1-P2-C4-C5 50° | 2.17 |

## CS(=O)(=O)c1cc(-c2ccc(N)cc2)no1

| conformer | shape | relative energy (kJ/mol) |
| --- | --- | --- |
| 1 | C1-S2-C5-C6 -119°; C6-C7-C8-C9 6°; C10-C11-N12-H23 -158° | 0.00 |
| 2 | C1-S2-C5-C6 -118°; C6-C7-C8-C9 6°; C10-C11-N12-H23 25° | 0.17 |

## CS(=O)(=O)c1cc(C(N)=O)no1

| conformer | shape | relative energy (kJ/mol) |
| --- | --- | --- |
| 1 | C1-S2-C5-C6 -116°; C6-C7-C8-N9 -179°; C7-C8-N9-H17 1° | 0.00 |
| 2 | C1-S2-C5-C6 -117°; C6-C7-C8-N9 -30°; C7-C8-N9-H17 -174° | 24.72 |

## CS(=O)(=O)c1cc(C(N)=O)on1

| conformer | shape | relative energy (kJ/mol) |
| --- | --- | --- |
| 1 | C1-S2-C5-C6 180°; C6-C7-C8-N9 180°; C7-C8-N9-H17 0° | 0.00 |
| 2 | C1-S2-C5-C6 158°; C6-C7-C8-N9 179°; C7-C8-N9-H17 -179° | 0.27 |
| 3 | C1-S2-C5-C6 -168°; C6-C7-C8-N9 -16°; C7-C8-N9-H17 -19° | 14.05 |
| 4 | C1-S2-C5-C6 146°; C6-C7-C8-N9 0°; C7-C8-N9-H17 0° | 15.28 |